# Bond dissociation enthalpy by substituent, calculated (isolated molecules, 298.15 K, from a machine-learned potential, ±2 kJ/mol)

substituent,molecule,product,bond dissociation enthalpy (kJ/mol)
methoxy,COc1c[nH]c2cc(OC(C)=O)ccc12,COc1[c][nH]c2cc(OC(C)=O)ccc12 + [H],478
isopropyl,CC(=O)Oc1ccc2c(C(C)C)c[nH]c2c1,CC(=O)Oc1ccc2c(C(C)C)[c][nH]c2c1 + [H],499
formyl,CC(=O)Oc1ccc2c(C=O)c[nH]c2c1,CC(=O)Oc1ccc2c(C=O)[c][nH]c2c1 + [H],500
acetoxy,CC(=O)Oc1ccc2c(OC(C)=O)c[nH]c2c1,CC(=O)Oc1ccc2c(OC(C)=O)[c][nH]c2c1 + [H],502
carboxy,CC(=O)Oc1ccc2c(C(=O)O)c[nH]c2c1,CC(=O)Oc1ccc2c(C(=O)O)[c][nH]c2c1 + [H],504
trifluoromethyl,CC(=O)Oc1ccc2c(C(F)(F)F)c[nH]c2c1,CC(=O)Oc1ccc2c(C(F)(F)F)[c][nH]c2c1 + [H],505
methylsulfonyl,CC(=O)Oc1ccc2c(S(C)(=O)=O)c[nH]c2c1,CC(=O)Oc1ccc2c(S(C)(=O)=O)[c][nH]c2c1 + [H],509
nitro,CC(=O)Oc1ccc2c([N+](=O)[O-])c[nH]c2c1,CC(=O)Oc1ccc2c([N+](=O)[O-])[c][nH]c2c1 + [H],511

substituent,molecule,product,bond dissociation enthalpy (kJ/mol)
fluoro,CC(=O)COCF,[CH2]C(C)=O + [O]CF,319
methylthio,CSCOCC(C)=O,CSC[O] + [CH2]C(C)=O,325
carbamoyl,CC(=O)COCC(N)=O,[CH2]C(C)=O + NC(=O)C[O],327
4-pyridyl,CC(=O)COCc1ccncc1,[CH2]C(C)=O + [O]Cc1ccncc1,328
bromo,CC(=O)COCBr,[CH2]C(C)=O + [O]CBr,328
carboxy,CC(=O)COCC(=O)O,[CH2]C(C)=O + [O]CC(=O)O,333
nitro,CC(=O)COC[N+](=O)[O-],[CH2]C(C)=O + [O]C[N+](=O)[O-],335
acetamido,CC(=O)COCNC(C)=O,[CH2]C(C)=O + CC(=O)NC[O],335

substituent,molecule,product,bond dissociation enthalpy (kJ/mol)
formyl,CC(=O)CC(N)CC=O,CC(=O)[CH]C(N)CC=O + [H],388
amino,CC(=O)CC(N)CN,CC(=O)[CH]C(N)CN + [H],388
methoxy,COCC(N)CC(C)=O,COCC(N)[CH]C(C)=O + [H],390
methylthio,CSCC(N)CC(C)=O,CSCC(N)[CH]C(C)=O + [H],391
H,CC(=O)CC(C)N,CC(=O)[CH]C(C)N + [H],392
methylsulfonyl,CC(=O)CC(N)CS(C)(=O)=O,CC(=O)[CH]C(N)CS(C)(=O)=O + [H],393
carbamoyl,CC(=O)CC(N)CC(N)=O,CC(=O)[CH]C(N)CC(N)=O + [H],393
isopropyl,CC(=O)CC(N)CC(C)C,CC(=O)[CH]C(N)CC(C)C + [H],395